Bond strengths (calculated, isolated molecules, 298.15 K, machine-learned potential, ±2 kJ/mol):

N#CC(=O)CC(=O)C(F)F

bond: radicals formed | bond dissociation enthalpy (kJ/mol)
C-C: [C]#N + O=[C]CC(=O)C(F)F | 436.5
C-C: N#C[C]=O + [CH2]C(=O)C(F)F | 319.6
C-C: [CH2]C(=O)C#N + O=[C]C(F)F | 319.0
C-C: N#CC(=O)C[C]=O + F[CH]F | 343.5
C-F: N#CC(=O)CC(=O)[CH]F + fluorine atom, [F] | 445.9
C-H: N#CC(=O)[CH]C(=O)C(F)F + hydrogen atom, [H] | 387.8
C-H: N#CC(=O)CC(=O)[C](F)F + hydrogen atom, [H] | 390.4

N#CC(=O)CC(=O)S

C-C: [C]#N + O=[C]CC(=O)S | 435.3
C-C: N#C[C]=O + [CH2]C(=O)S | 326.7
C-C: [CH2]C(=O)C#N + O=[C]S | 293.6
C-S: N#CC(=O)C[C]=O + sulfanyl radical, [SH] | 310.6
C-H: N#CC(=O)[CH]C(=O)S + hydrogen atom, [H] | 388.2
S-H: N#CC(=O)CC(=O)[S] + hydrogen atom, [H] | 374.1

NC(=O)C(=O)CC(=O)CCO

C-N: amino radical, [NH2] + O=[C]C(=O)CC(=O)CCO | 442.6
C-C: N[C]=O + O=[C]CC(=O)CCO | 344.7
C-C: NC(=O)[C]=O + [CH2]C(=O)CCO | 351.5
C-C: [CH2]C(=O)C(N)=O + O=[C]CCO | 327.9
C-C: NC(=O)C(=O)C[C]=O + [CH2]CO | 373.6
C-C: [CH2]C(=O)CC(=O)C(N)=O + [CH2]O | 356.2
C-O: [CH2]CC(=O)CC(=O)C(N)=O + hydroxyl radical, [OH] | 407.6
N-H: [NH]C(=O)C(=O)CC(=O)CCO + hydrogen atom, [H] | 496.4
C-H: NC(=O)C(=O)[CH]C(=O)CCO + hydrogen atom, [H] | 392.6
C-H: NC(=O)C(=O)CC(=O)[CH]CO + hydrogen atom, [H] | 399.5
C-H: NC(=O)C(=O)CC(=O)C[CH]O + hydrogen atom, [H] | 403.5
O-H: NC(=O)C(=O)CC(=O)CC[O] + hydrogen atom, [H] | 455.0

NC(=O)C(=O)CC=O

C-N: amino radical, [NH2] + O=[C]C(=O)CC=O | 420.6
C-C: N[C]=O + O=[C]CC=O | 335.9
C-C: NC(=O)[C]=O + [CH2]C=O | 335.5
C-C: [CH2]C(=O)C(N)=O + formyl radical, [CH]=O | 310.9
N-H: [NH]C(=O)C(=O)CC=O + hydrogen atom, [H] | 490.7
C-H: NC(=O)C(=O)[CH]C=O + hydrogen atom, [H] | 375.2
C-H: NC(=O)C(=O)C[C]=O + hydrogen atom, [H] | 374.8

NC(=O)CC(N)=O

C-N: amino radical, [NH2] + NC(=O)C[C]=O | 423.7
C-C: N[C]=O + [CH2]C(N)=O | 359.7
N-H: [NH]C(=O)CC(N)=O + hydrogen atom, [H] | 477.9
C-H: NC(=O)[CH]C(N)=O + hydrogen atom, [H] | 389.8

NCC(=O)CC(=O)B(O)O

C-N: amino radical, [NH2] + [CH2]C(=O)CC(=O)B(O)O | 336.4
C-C: [CH2]N + O=[C]CC(=O)B(O)O | 328.2
C-C: NC[C]=O + [CH2]C(=O)B(O)O | 314.7
C-C: [CH2]C(=O)CN + O=[C]B(O)O | 309.5
C-B: NCC(=O)C[C]=O + O[B]O | 391.8
B-O: NCC(=O)CC(=O)[B]O + hydroxyl radical, [OH] | 624.0
N-H: [NH]CC(=O)CC(=O)B(O)O + hydrogen atom, [H] | 424.2
C-H: N[CH]C(=O)CC(=O)B(O)O + hydrogen atom, [H] | 306.3
C-H: NCC(=O)[CH]C(=O)B(O)O + hydrogen atom, [H] | 378.0
O-H: NCC(=O)CC(=O)B([O])O + hydrogen atom, [H] | 458.8

NCC(=O)CC(=O)C1CCC1

C-N: amino radical, [NH2] + [CH2]C(=O)CC(=O)C1CCC1 | 338.2
C-C: [CH2]N + O=[C]CC(=O)C1CCC1 | 328.1
C-C: NC[C]=O + [CH2]C(=O)C1CCC1 | 324.4
C-C: [CH2]C(=O)CN + O=[C]C1CCC1 | 325.4
C-C: NCC(=O)C[C]=O + [CH]1CCC1 | 360.8
N-H: [NH]CC(=O)CC(=O)C1CCC1 + hydrogen atom, [H] | 421.2
C-H: N[CH]C(=O)CC(=O)C1CCC1 + hydrogen atom, [H] | 316.0
C-H: NCC(=O)[CH]C(=O)C1CCC1 + hydrogen atom, [H] | 386.7
C-H: NCC(=O)CC(=O)[C]1CCC1 + hydrogen atom, [H] | 374.8
C-H: NCC(=O)CC(=O)C1[CH]CC1 + hydrogen atom, [H] | 420.9
C-H: NCC(=O)CC(=O)C1C[CH]C1 + hydrogen atom, [H] | 419.0

NCC(=O)CC(N)=O

C-N: amino radical, [NH2] + [CH2]C(=O)CC(N)=O | 336.8
C-C: [CH2]N + NC(=O)C[C]=O | 330.0
C-C: NC[C]=O + [CH2]C(N)=O | 339.5
C-C: [CH2]C(=O)CN + N[C]=O | 345.5
C-N: NCC(=O)C[C]=O + amino radical, [NH2] | 423.6
N-H: [NH]CC(=O)CC(N)=O + hydrogen atom, [H] | 422.4
C-H: N[CH]C(=O)CC(N)=O + hydrogen atom, [H] | 311.8
C-H: NCC(=O)[CH]C(N)=O + hydrogen atom, [H] | 382.4
N-H: [NH]C(=O)CC(=O)CN + hydrogen atom, [H] | 478.8